Interaction energies, calculated (gas phase, molecules kept rigid in the shapes that they have in contact, zero with the same shapes far apart, machine-learned potential, ±0.4 kJ/mol):

**COCOCN and COC=O, C···C**

distance (Å): interaction energy (kJ/mol)
- 3.08: -14
- 3.28: -22
- 3.48: -23
- 3.68: -22
- 3.88: -20
- 4.18: -16
- 4.48: -13
- 4.98: -8
- 5.48: -5
- 6.48: -2
- 7.48: -1
- 9.48: 0

**CCC(C)(C)O and C, H···C**

- 2.29: -2
- 2.49: -5
- 2.69: -6
- 2.89: -6
- 3.09: -5
- 3.39: -4
- 3.69: -3
- 4.19: -2
- 4.69: -1
- 5.69: 0
- 6.69: 0
- 8.69: 0

**CC[C@@H](Br)SC and C, S···C**

- 3.70: -4
- 3.90: -7
- 4.10: -7
- 4.30: -7
- 4.50: -6
- 4.80: -5
- 5.10: -3
- 5.60: -2
- 6.10: -1
- 7.10: 0
- 8.10: 0
- 10.10: 0

**[F-] and CNC(C)=O, F···H**

- 0.92: -66
- 1.12: -181
- 1.32: -202
- 1.52: -192
- 1.72: -172
- 2.02: -140
- 2.32: -113
- 2.82: -81
- 3.32: -61
- 4.32: -38
- 5.32: -25
- 7.32: -13